# Tautomeric equilibria (calculated, gas phase, 298.15 K, machine-learned potential, ±0.4 kcal/mol)

| tautomer A | tautomer B | ΔH (A to B) (kcal/mol) | ΔG (A to B) (kcal/mol) |
| --- | --- | --- | --- |
| N=C1C=NC=C(S)C1 | Nc1cncc(S)c1 | -26.8 | -26.6 |
| N=C1CN=CC(=S)C1 | Nc1cncc(S)c1 | -28.7 | -29.0 |
| N=C1C=C(S)C=NC1 | Nc1cncc(S)c1 | -25.1 | -24.9 |
| N=C1C=NCC(S)=C1 | Nc1cncc(S)c1 | -22.4 | -22.0 |
| O=CC1=CN=CC(=O)C1 | O=Cc1cncc(O)c1 | -19.6 | -18.8 |
| O=C1C=NC=C(CO)C1 | OCc1cncc(O)c1 | -19.5 | -18.9 |
| OCC1=CN=CC(=S)C1 | OCc1cncc(S)c1 | -26.1 | -26.3 |